Electron affinities of radicals (calculated, isolated molecules, 298.15 K, ±0.5 kcal/mol):

radical	anion	electron affinity (kcal/mol)
[C]#CCC(F)OC(C)=O	[C-]#CCC(F)OC(C)=O	76.1
C#CCC(F)OC([CH2])=O	C#CCC(F)OC([CH2-])=O	50.5
[CH2]C(=O)NC(=S)N[Si](C)(C)C	[CH2-]C(=O)NC(=S)N[Si](C)(C)C	62.1
CC(=O)[N]C(=S)N[Si](C)(C)C	CC(=O)[N-]C(=S)N[Si](C)(C)C	66.9
CC(=O)NC(=S)[N][Si](C)(C)C	CC(=O)NC(=S)[N-][Si](C)(C)C	76.4
CSC(N)C1C[N]1	CSC(N)C1C[N-]1	32.7
[NH]Nc1snnc1CCl	[NH-]Nc1snnc1CCl	38.5
N[N]c1snnc1CCl	N[N-]c1snnc1CCl	54.5